## Computed conformers (gas phase, atoms numbered as in the SMILES, hydrogens last, machine-learned potential, ±0.004 eV)

### CC(=O)CC(=O)C(=O)B(O)O

conformer,shape,energy above the lowest (eV)
1,C1-C2-C4-C5 171°; C2-C4-C5-O6 112°; C4-C5-C7-O8 -13°; C5-C7-B9-O10 -177°; C7-B9-O10-H17 0°; hydrogen bond O11-H···O6 2.03 Å,0.000
2,C1-C2-C4-C5 87°; C2-C4-C5-O6 -75°; C4-C5-C7-O8 11°; C5-C7-B9-O10 177°; C7-B9-O10-H17 0°; hydrogen bond O11-H···O6 2.02 Å,0.091
3,C1-C2-C4-C5 150°; C2-C4-C5-O6 118°; C4-C5-C7-O8 -4°; C5-C7-B9-O10 -91°; C7-B9-O10-H17 -179°,0.332

### CC(=O)CC(=O)C(=O)Br

conformer,shape,energy above the lowest (eV)
1,C1-C2-C4-C5 -175°; C2-C4-C5-O6 -114°; C4-C5-C7-O8 17°,0.000
2,C1-C2-C4-C5 -74°; C2-C4-C5-O6 2°; C4-C5-C7-O8 -2°,0.065
3,C1-C2-C4-C5 -166°; C2-C4-C5-O6 -134°; C4-C5-C7-O8 -143°,0.073
4,C1-C2-C4-C5 31°; C2-C4-C5-O6 -106°; C4-C5-C7-O8 -13°,0.092

### CC(=O)CC(=O)C(=O)C#N

conformer,shape,energy above the lowest (eV)
1,C1-C2-C4-C5 175°; C2-C4-C5-O6 116°; C4-C5-C7-O8 -18°,0.000
2,C1-C2-C4-C5 -74°; C2-C4-C5-O6 4°; C4-C5-C7-O8 -2°,0.091